Calculated electron affinities of radicals (isolated molecules, 298.15 K, ±2 kJ/mol)

radical: anion | electron affinity (kJ/mol)
- O=C[C]1CCN(c2ccccc2)C(=O)C1: O=C[C-]1CCN(c2ccccc2)C(=O)C1 | 201
- O=C[C]1CCN(S)C(=O)C1: O=C[C-]1CCN(S)C(=O)C1 | 211
- O=CC1[CH]C(=O)N(c2ccccc2)CC1: O=CC1[CH-]C(=O)N(c2ccccc2)CC1 | 211
- O=CN1CC[C](C(=O)O)CC1=O: O=CN1CC[C-](C(=O)O)CC1=O | 213
- O=CC1CCN([S])C(=O)C1: O=CC1CCN([S-])C(=O)C1 | 218
- O=CN1CCC(C(F)(F)F)[CH]C1=O: O=CN1CCC(C(F)(F)F)[CH-]C1=O | 254
- O=CN1CCC(O)[CH]C1=O: O=CN1CCC(O)[CH-]C1=O | 255
- [O]C1CCN(C=O)C(=O)C1: O=CN1CCC([O-])CC1=O | 267
- O=CN1CCC(C(=O)O)[CH]C1=O: O=CN1CCC(C(=O)O)[CH-]C1=O | 270
- [O]C(=O)C1CCN(C=O)C(=O)C1: O=CN1CCC(C(=O)[O-])CC1=O | 392